Tautomeric equilibria, calculated (isolated molecules, 298.15 K, ±0.5 kcal/mol)

tautomer A: tautomer B | ΔH (A to B) (kcal/mol) | ΔG (A to B) (kcal/mol) | B at equilibrium (%)
- COC(C)=NCOC(C)=O: C=C(O)OCN=C(C)OC | 26.4 | 26.7 | <1
- COC(C)=NC[N+](=O)[O-]: COC(C)=NC=[N+]([O-])O | 7.9 | 8.3 | <1
- COC(CC(=O)O)=NCS: COC(=CC(=O)O)NCS | -1.1 | -1.0 | 84
- COC(CC(=O)O)=NCc1ccc(C#N)cc1: COC(=CC(=O)O)NCc1ccc(C#N)cc1 | -1.4 | -1.4 | 91
- COC(CC(=O)O)=NCc1ccc(C#N)cc1: COC(C=C(O)O)=NCc1ccc(C#N)cc1 | 9.0 | 9.5 | <1